## Isomers (computed, gas phase, 298.15 K, machine-learned potential, ±1.1 kJ/mol)

### C19H26O3

| isomer | enthalpy above the lowest of these (kJ/mol) |
| --- | --- |
| COC(=O)c1ccc(CC(=O)[C@@H]2CCC[C@@H](C(C)C)C2)cc1 | 0 |
| COC(=O)c1ccc(CC(=O)[C@@H]2CCC[C@H](C(C)C)C2)cc1 | 3 |

### C6H9FNO2P

| isomer | enthalpy above the lowest of these (kJ/mol) |
| --- | --- |
| CP(C)[C@@H]1C(=O)NC(=O)[C@H]1F | 0 |
| CP(C)[C@@H]1C(=O)NC(=O)[C@@H]1F | 3 |